Reaction energies (computed, gas phase, 298.15 K, ±0.03 eV):

reaction: type, heat of reaction (eV)
- CCN(NC(F)(F)F)C1(CC)CC1(C#N)CC + ClCl (chlorine) ⇌ CCN(NC(F)(F)F)C1(CC)C(Cl)C1(C#N)CC + Cl (hydrogen chloride): chlorination of a saturated carbon, -1.110
- CCN(NC(F)(F)F)C1(CC)CC1(C#N)CC + O (water) ⇌ CCN(NC(F)(F)F)C1(CC)CC1(CC)C(N)=O: addition of water to the C≡N bond, -0.706
- CCN(NC(F)(F)F)C1(CC)CC1(C#N)CC + [H][H] (hydrogen) ⇌ CCC(N(CC)NC(F)(F)F)C(C)(C#N)CC: opening of the three-membered ring with hydrogen, -1.250
- CCN(NC(F)(F)F)C1(CC)CC1(C#N)CC + [H][H] (hydrogen) ⇌ CCC(C#N)CC(CC)N(CC)NC(F)(F)F: opening of the three-membered ring with hydrogen, -1.322
- CCN(NC(F)(F)F)C1(CC)CC1(C#N)CC + C (methane) ⇌ CC (ethane) + CCN(NC(F)(F)F)C1(C)CC1(C#N)CC: exchange of groups with methane, 0.096
- CCN(NC(F)(F)F)C1(CC)CC1(C#N)CC + ClCl (chlorine) ⇌ CCN(NC(F)(F)F)C1(C(C)Cl)CC1(C#N)CC + Cl (hydrogen chloride): chlorination of a saturated carbon, -1.207
- CCN(NC(F)(F)F)C1(CC)CC1(C#N)CC + C (methane) ⇌ C#N (hydrogen cyanide) + CCN(NC(F)(F)F)C1(CC)CC1(C)CC: exchange of groups with methane, 0.495
- CC(C)c1ccc(CN)cc1 + O[N+](=O)[O-] (nitric acid) ⇌ CC(C)c1ccc(CN)c([N+](=O)[O-])c1 + O (water): nitration of the aromatic ring with nitric acid, -1.293
- CC(C)c1ccc(CN)cc1 + C (methane) ⇌ CC (ethane) + CCc1ccc(CN)cc1: exchange of groups with methane, 0.165
- CC(C)c1ccc(CN)cc1 + ClCl (chlorine) ⇌ CC(CCl)c1ccc(CN)cc1 + Cl (hydrogen chloride): chlorination of a saturated carbon, -1.257
- CC(C)c1ccc(CN)cc1 + ClCl (chlorine) ⇌ CC(C)c1ccc(CN)c(Cl)c1 + Cl (hydrogen chloride): chlorination of the aromatic ring, -1.333
- CC(C)c1ccc(CN)cc1 + ClCl (chlorine) ⇌ CC(C)c1ccc(CN)cc1Cl + Cl (hydrogen chloride): chlorination of the aromatic ring, -1.268
- CC(C)c1ccc(CN)cc1 + ClCl (chlorine) ⇌ CC(C)c1ccc(C(N)Cl)cc1 + Cl (hydrogen chloride): chlorination of a saturated carbon, -1.486
- CC(C)c1ccc(CN)cc1 + O[N+](=O)[O-] (nitric acid) ⇌ CC(C)c1ccc(CN)cc1[N+](=O)[O-] + O (water): nitration of the aromatic ring with nitric acid, -1.227
- OCc1cccc(NCF)c1 + O[N+](=O)[O-] (nitric acid) ⇌ O=[N+]([O-])c1cc(CO)cc(NCF)c1 + O (water): nitration of the aromatic ring with nitric acid, -1.325
- OCc1cccc(NCF)c1 + ClCl (chlorine) ⇌ OCc1cccc(NC(F)Cl)c1 + Cl (hydrogen chloride): chlorination of a saturated carbon, -1.259
- OCc1cccc(NCF)c1 + O[N+](=O)[O-] (nitric acid) ⇌ O=[N+]([O-])c1ccc(NCF)cc1CO + O (water): nitration of the aromatic ring with nitric acid, -1.345
- OCc1cccc(NCF)c1 + ClCl (chlorine) ⇌ OCc1cccc(NCF)c1Cl + Cl (hydrogen chloride): chlorination of the aromatic ring, -1.309
- OCc1cccc(NCF)c1 + C (methane) ⇌ CO (methanol) + Cc1cccc(NCF)c1: exchange of groups with methane, 0.205
- OCc1cccc(NCF)c1 + ClCl (chlorine) ⇌ OC(Cl)c1cccc(NCF)c1 + Cl (hydrogen chloride): chlorination of a saturated carbon, -1.427
- OCc1cccc(NCF)c1 + ClCl (chlorine) ⇌ OCc1cc(Cl)cc(NCF)c1 + Cl (hydrogen chloride): chlorination of the aromatic ring, -1.259
- OCc1cccc(NCF)c1 ⇌ O=Cc1cccc(NCF)c1 + [H][H] (hydrogen): loss of hydrogen from the alcohol, 0.591
- O=C(O)c1cnccc1C(F)(F)F + O[N+](=O)[O-] (nitric acid) ⇌ O=C(O)c1cnc([N+](=O)[O-])cc1C(F)(F)F + O (water): nitration of the aromatic ring with nitric acid, -1.108
- O=C(O)c1cnccc1C(F)(F)F + CN (methylamine) ⇌ CNC(=O)c1cnccc1C(F)(F)F + O (water): condensation of the acid with methylamine, -0.382
- O=C(O)c1cnccc1C(F)(F)F + ClCl (chlorine) ⇌ O=C(O)c1cncc(Cl)c1C(F)(F)F + Cl (hydrogen chloride): chlorination of the aromatic ring, -0.982
- O=C(O)c1cnccc1C(F)(F)F + C (methane) ⇌ Cc1cnccc1C(F)(F)F + O=CO (formic acid): exchange of groups with methane, 0.108
- O=C(O)c1cnccc1C(F)(F)F + CO (methanol) ⇌ COC(=O)c1cnccc1C(F)(F)F + O (water): esterification with methanol, -0.257
- O=C(O)c1cnccc1C(F)(F)F + C (methane) ⇌ Cc1ccncc1C(=O)O + FC(F)F (fluoroform): exchange of groups with methane, -0.103
- O=C(O)c1cnccc1C(F)(F)F ⇌ FC(F)(F)c1ccncc1 + O=C=O (carbon dioxide): loss of carbon dioxide, -0.487
- O=C(O)c1cnccc1C(F)(F)F + ClCl (chlorine) ⇌ O=C(O)c1cnc(Cl)cc1C(F)(F)F + Cl (hydrogen chloride): chlorination of the aromatic ring, -1.287
- O=C(O)C12CCOC1(CO)CSCN2 + ClCl (chlorine) ⇌ O=C(O)C12NCSCC1(CO)OCC2Cl + Cl (hydrogen chloride): chlorination of a saturated carbon, -1.117
- O=C(O)C12CCOC1(CO)CSCN2 + ClCl (chlorine) ⇌ O=C(O)C12CC(Cl)OC1(CO)CSCN2 + Cl (hydrogen chloride): chlorination of a saturated carbon, -1.404
- O=C(O)C12CCOC1(CO)CSCN2 + CN (methylamine) ⇌ CNC(=O)C12CCOC1(CO)CSCN2 + O (water): condensation of the acid with methylamine, -0.444
- O=C(O)C12CCOC1(CO)CSCN2 + C (methane) ⇌ CC12CCOC1(CO)CSCN2 + O=CO (formic acid): exchange of groups with methane, 0.304
- O=C(O)C12CCOC1(CO)CSCN2 ⇌ O=CC12CSCNC1(C(=O)O)CCO2 + [H][H] (hydrogen): loss of hydrogen from the alcohol, 0.886
- O=C(O)C12CCOC1(CO)CSCN2 + C (methane) ⇌ CC12CSCNC1(C(=O)O)CCO2 + CO (methanol): exchange of groups with methane, 0.355
- O=C(O)C12CCOC1(CO)CSCN2 + OO (hydrogen peroxide) ⇌ O=C(O)C12CCOC1(CO)CS(=O)CN2 + O (water): oxidation of the sulfur atom with hydrogen peroxide, -2.182
- O=C(O)C12CCOC1(CO)CSCN2 ⇌ OCC12CSCNC1CCO2 + O=C=O (carbon dioxide): loss of carbon dioxide, -0.271
- CC(C)(C=O)CS + [H][H] (hydrogen) ⇌ CC(C)(CO)CS: hydrogenation of the C=O bond, -0.760
- CC(C)(C=O)CS + OO (hydrogen peroxide) ⇌ CC(C)(CS)C(=O)O + O (water): oxidation of the C(=O)-H group with hydrogen peroxide, -3.814
- CC(C)(C=O)CS + ClCl (chlorine) ⇌ CC(C=O)(CS)CCl + Cl (hydrogen chloride): chlorination of a saturated carbon, -1.196
- CC(C)(C=O)CS + C (methane) ⇌ CC (ethane) + CC(C=O)CS: exchange of groups with methane, 0.222
- CC(C)(C=O)CS + O (water) ⇌ CC(C)(CS)C(O)O: hydration of the carbonyl group, -0.286
- CC(C)(C=O)CS + CO (methanol) ⇌ COC(O)C(C)(C)CS: addition of methanol to the carbonyl group, -0.551
- CC(C)(C=O)CS + C#N (hydrogen cyanide) ⇌ CC(C)(CS)C(O)C#N: addition of hydrogen cyanide to the carbonyl group, -0.627
- CC(C)(C=O)CS + ClCl (chlorine) ⇌ CC(C)(C=O)C(S)Cl + Cl (hydrogen chloride): chlorination of a saturated carbon, -1.147